Calculated electron affinities of radicals (isolated molecules, 298.15 K, from a machine-learned potential, ±2 kJ/mol)

radical: anion; electron affinity (kJ/mol)
C=CC=CC(=O)B([O])O: C=CC=CC(=O)B([O-])O; 311